## Calculated proton affinities (isolated molecules, 298.15 K, from a machine-learned potential, ±0.03 eV)

### CC(=O)OC(C=O)C=COc1ccccc1

ion formed,atom,proton affinity (eV)
CC(=[OH+])OC(C=O)C=COc1ccccc1,O,8.857
CC(=O)[OH+]C(C=O)C=COc1ccccc1,O,8.346

### CC(=O)OC=CC(C=O)C1CCC1

ion formed,atom,proton affinity (eV)
CC(=[OH+])OC=CC(C=O)C1CCC1,O,8.982
CC(=O)OC=CC(C=[OH+])C1CCC1,O,8.891

### CC(=O)OC=CCC=O

ion formed,atom,proton affinity (eV)
CC(=O)OC=CCC=[OH+],O,8.813

### CC(C)(C)C(C=O)C=Cc1ccc(N)cc1

ion formed,atom,proton affinity (eV)
CC(C)(C)C(C=O)C=Cc1ccc([NH3+])cc1,N,9.209
CC(C)(C)C(C=[OH+])C=Cc1ccc(N)cc1,O,9.011

### CC(C)(C)C=CC(C=O)CO

ion formed,atom,proton affinity (eV)
CC(C)(C)C=CC(C=O)C[OH2+],O,8.739
CC(C)(C)C=CC(C=[OH+])CO,O,8.595

### CC(C)(C)C=CC(C=O)Oc1ccccc1

ion formed,atom,proton affinity (eV)
CC(C)(C)C=CC(C=O)[OH+]c1ccccc1,O,8.666
CC(C)(C)C=CC(C=[OH+])Oc1ccccc1,O,8.623